# Enthalpies of homolysis, calculated (isolated molecules, 298.15 K, from a machine-learned potential, ±0.02 eV)

## C[N+](C)([O-])CCCCl

bond: radicals formed | enthalpy of homolysis (eV)
C-H: [CH2][N+](C)([O-])CCCCl + hydrogen atom, [H] | 4.423
C-H: C[N+](C)([O-])[CH]CCCl + hydrogen atom, [H] | 4.314
C-H: C[N+](C)([O-])CC[CH]Cl + hydrogen atom, [H] | 4.255
C-H: C[N+](C)([O-])C[CH]CCl + hydrogen atom, [H] | 4.243
C-C: [CH2][N+](C)(C)[O-] + [CH2]CCl | 3.934
C-C: [CH2]C[N+](C)(C)[O-] + [CH2]Cl | 3.856
C-Cl: [CH2]CC[N+](C)(C)[O-] + chlorine atom, [Cl] | 3.699

## COCC(=O)Nc1cccc(-c2ccccc2)c1

C-C: COCC(=O)Nc1c[c]ccc1 + phenyl radical, [c]1ccccc1 | 5.120
C-N: COCC([NH])=O + [c]1cccc(-c2ccccc2)c1 | 4.953
C-H: COCC(=O)Nc1[c]ccc(-c2ccccc2)c1 + hydrogen atom, [H] | 4.923
C-H: COCC(=O)Nc1cc[c]c(-c2ccccc2)c1 + hydrogen atom, [H] | 4.906
C-H: COCC(=O)Nc1cccc(-c2cc[c]cc2)c1 + hydrogen atom, [H] | 4.895
C-H: COCC(=O)Nc1[c]c(-c2ccccc2)ccc1 + hydrogen atom, [H] | 4.893
C-H: COCC(=O)Nc1c[c]cc(-c2ccccc2)c1 + hydrogen atom, [H] | 4.886
C-H: COCC(=O)Nc1cccc(-c2c[c]ccc2)c1 + hydrogen atom, [H] | 4.882
C-H: COCC(=O)Nc1cccc(-c2[c]cccc2)c1 + hydrogen atom, [H] | 4.877
N-H: COCC(=O)[N]c1cccc(-c2ccccc2)c1 + hydrogen atom, [H] | 4.331
C-H: [CH2]OCC(=O)Nc1cccc(-c2ccccc2)c1 + hydrogen atom, [H] | 4.218
C-H: CO[CH]C(=O)Nc1cccc(-c2ccccc2)c1 + hydrogen atom, [H] | 3.855
C-N: COC[C]=O + [NH]c1cccc(-c2ccccc2)c1 | 3.760
C-C: [CH2]OC + O=[C]Nc1cccc(-c2ccccc2)c1 | 3.709
C-O: methyl radical, [CH3] + [O]CC(=O)Nc1cccc(-c2ccccc2)c1 | 3.630
C-O: methoxy radical, C[O] + [CH2]C(=O)Nc1cccc(-c2ccccc2)c1 | 3.599

## C=C(C)C=CC[SiH3]

C-C: C=[C]C + [CH]=CC[SiH3] | 4.947
C-H: [CH]=C(C)C=CC[SiH3] + hydrogen atom, [H] | 4.887
C-H: C=C(C)C=[C]C[SiH3] + hydrogen atom, [H] | 4.655
C-H: C=C(C)[C]=CC[SiH3] + hydrogen atom, [H] | 4.510
C-C: [CH]=CC(=C)C + [CH2][SiH3] | 4.314
Si-H: C=C(C)C=CC[SiH2] + hydrogen atom, [H] | 3.987
C-C: C=[C]C=CC[SiH3] + methyl radical, [CH3] | 3.947
C-H: [CH2]C(=C)C=CC[SiH3] + hydrogen atom, [H] | 3.941
C-H: C=C(C)C=C[CH][SiH3] + hydrogen atom, [H] | 3.506
C-Si: [CH2]C=CC(=C)C + [SiH3] | 2.944

## CC(=O)Oc1c[nH]c2cc(S)ccc12

C-H: CC(=O)Oc1[c][nH]c2cc(S)ccc12 + hydrogen atom, [H] | 5.209
C-H: CC(=O)Oc1c[nH]c2[c]c(S)ccc12 + hydrogen atom, [H] | 4.944
C-H: CC(=O)Oc1c[nH]c2cc(S)c[c]c12 + hydrogen atom, [H] | 4.933
C-H: CC(=O)Oc1c[nH]c2cc(S)[c]cc12 + hydrogen atom, [H] | 4.916
C-O: CC([O])=O + Sc1ccc2[c]c[nH]c2c1 | 4.549
C-H: [CH2]C(=O)Oc1c[nH]c2cc(S)ccc12 + hydrogen atom, [H] | 4.244
C-C: methyl radical, [CH3] + O=[C]Oc1c[nH]c2cc(S)ccc12 | 4.121
C-S: CC(=O)Oc1c[nH]c2c[c]ccc12 + sulfanyl radical, [SH] | 3.806
N-H: CC(=O)OC1=C[N]c2cc(S)ccc21 + hydrogen atom, [H] | 3.795
S-H: CC(=O)Oc1c[nH]c2cc([S])ccc12 + hydrogen atom, [H] | 3.375
C-O: acetyl radical, C[C]=O + [O]c1c[nH]c2cc(S)ccc12 | 2.905

## CC(=O)OCC(C)CC(N)=O

N-H: CC(=O)OCC(C)CC([NH])=O + hydrogen atom, [H] | 4.937
C-H: [CH2]C(COC(C)=O)CC(N)=O + hydrogen atom, [H] | 4.455
C-O: acetyl radical, C[C]=O + CC(C[O])CC(N)=O | 4.366
C-N: CC(=O)OCC(C)C[C]=O + amino radical, [NH2] | 4.358
C-H: CC(=O)O[CH]C(C)CC(N)=O + hydrogen atom, [H] | 4.347
C-H: [CH2]C(=O)OCC(C)CC(N)=O + hydrogen atom, [H] | 4.340
C-H: C[C](COC(C)=O)CC(N)=O + hydrogen atom, [H] | 4.299
C-H: CC(=O)OCC(C)[CH]C(N)=O + hydrogen atom, [H] | 4.128
C-C: methyl radical, [CH3] + CC(CO[C]=O)CC(N)=O | 4.120
C-O: CC([O])=O + [CH2]C(C)CC(N)=O | 3.974
C-C: [CH2]OC(C)=O + C[CH]CC(N)=O | 3.920
C-C: [CH2]C(C)COC(C)=O + N[C]=O | 3.888
C-C: CC(=O)OC[CH]CC(N)=O + methyl radical, [CH3] | 3.848
C-C: C[CH]COC(C)=O + [CH2]C(N)=O | 3.807

## FC(F)(F)c1cc(Cl)c2c(c1)CCCC2

C-F: fluorine atom, [F] + F[C](F)c1cc(Cl)c2c(c1)CCCC2 | 5.182
C-H: FC(F)(F)c1[c]c(Cl)c2c(c1)CCCC2 + hydrogen atom, [H] | 5.023
C-H: FC(F)(F)c1[c]c2c(c(Cl)c1)CCCC2 + hydrogen atom, [H] | 4.954
C-C: F[C](F)F + Clc1c[c]cc2c1CCCC2 | 4.795
C-H: FC(F)(F)c1cc(Cl)c2c(c1)C[CH]CC2 + hydrogen atom, [H] | 4.301
C-H: FC(F)(F)c1cc(Cl)c2c(c1)CC[CH]C2 + hydrogen atom, [H] | 4.278
C-Cl: FC(F)(F)c1c[c]c2c(c1)CCCC2 + chlorine atom, [Cl] | 4.203
C-H: FC(F)(F)c1cc(Cl)c2c(c1)[CH]CCC2 + hydrogen atom, [H] | 3.741
C-H: FC(F)(F)c1cc(Cl)c2c(c1)CCC[CH]2 + hydrogen atom, [H] | 3.722